# Reaction enthalpies from bond strengths, computed (gas phase, 298.15 K, bond dissociation enthalpies in kcal/mol, ±0.5 kcal/mol)

CC(C)(C)c1c[nH]nn1 + CCl → CC(C)(C)C + Clc1c[nH]nn1: ΔH 4.6 kcal/mol
  broken: C-C in CC(C)(C)c1c[nH]nn1 108.9, C-Cl in CCl 83.6
  formed: C-C in CC(C)(C)C 87.6, C-Cl in Clc1c[nH]nn1 100.3